# Computed conformers (gas phase, atoms numbered as in the SMILES, hydrogens last, from a machine-learned potential, ±0.004 eV)

## CO[C@@]1(Cl)CCCC[C@@H]1C(=O)OC/C(F)=N\O

conformer: shape | ΔE (eV)
1: C1-O2-C3-Cl4 -69°; C8-C9-C10-O11 -73°; C9-C10-O12-C13 -176°; C10-O12-C13-C14 71°; O12-C13-C14-F15 11°; O2 on C3 axial; Cl4 on C3 equatorial; C10 on C9 axial | 0.000
2: C1-O2-C3-Cl4 -69°; C8-C9-C10-O11 98°; C9-C10-O12-C13 179°; C10-O12-C13-C14 -71°; O12-C13-C14-F15 -17°; O2 on C3 axial; Cl4 on C3 equatorial; C10 on C9 axial | 0.076
3: C1-O2-C3-Cl4 66°; C8-C9-C10-O11 -71°; C9-C10-O12-C13 -177°; C10-O12-C13-C14 62°; O12-C13-C14-F15 -127°; O2 on C3 axial; Cl4 on C3 equatorial; C10 on C9 axial | 0.100
4: C1-O2-C3-Cl4 -69°; C8-C9-C10-O11 -61°; C9-C10-O12-C13 179°; C10-O12-C13-C14 -86°; O12-C13-C14-F15 99°; O2 on C3 axial; Cl4 on C3 equatorial; C10 on C9 axial | 0.101
5: C1-O2-C3-Cl4 -69°; C8-C9-C10-O11 101°; C9-C10-O12-C13 -179°; C10-O12-C13-C14 178°; O12-C13-C14-F15 -2°; O2 on C3 axial; Cl4 on C3 equatorial; C10 on C9 axial | 0.118

## CO[C@@]1(Cl)CCCN1C[C@H](O)C=O

1: C1-O2-C3-Cl4 -64°; C7-N8-C9-C10 97°; N8-C9-C10-O11 -170°; C9-C10-O11-H26 -126°; C9-C10-C12-O13 125°; hydrogen bond O11-H···O13 2.03 Å | 0.000
2: C1-O2-C3-Cl4 -66°; C7-N8-C9-C10 78°; N8-C9-C10-O11 -68°; C9-C10-O11-H26 -124°; C9-C10-C12-O13 124°; hydrogen bond O11-H···O13 2.03 Å | 0.009
3: C1-O2-C3-Cl4 -65°; C7-N8-C9-C10 174°; N8-C9-C10-O11 -52°; C9-C10-O11-H26 66°; C9-C10-C12-O13 -30°; hydrogen bond O11-H···O2 2.10 Å | 0.084
4: C1-O2-C3-Cl4 -67°; C7-N8-C9-C10 151°; N8-C9-C10-O11 87°; C9-C10-O11-H26 -66°; C9-C10-C12-O13 124°; hydrogen bond O11-H···O2 1.94 Å | 0.131
5: C1-O2-C3-Cl4 -173°; C7-N8-C9-C10 74°; N8-C9-C10-O11 -174°; C9-C10-O11-H26 -122°; C9-C10-C12-O13 120°; hydrogen bond O11-H···O13 2.04 Å | 0.189

## CO[C@@]1(Cl)CN[C@@H]2[C@@H](CN)CCO[C@]21N[C@@H]1CCC[C@@H]1F

1: C1-O2-C3-Cl4 -60°; C7-C8-C9-N10 -70°; C8-C9-N10-H32 -178°; O13-C14-N15-C16 -34°; C14-N15-C16-C17 -152°; hydrogen bond N10-H···N6 2.26 Å | 0.000
2: C1-O2-C3-Cl4 56°; C7-C8-C9-N10 64°; C8-C9-N10-H32 -77°; O13-C14-N15-C16 45°; C14-N15-C16-C17 -114° | 0.073
3: C1-O2-C3-Cl4 52°; C7-C8-C9-N10 64°; C8-C9-N10-H32 59°; O13-C14-N15-C16 46°; C14-N15-C16-C17 -115° | 0.109
4: C1-O2-C3-Cl4 62°; C7-C8-C9-N10 -175°; C8-C9-N10-H32 -176°; O13-C14-N15-C16 57°; C14-N15-C16-C17 -50° | 0.180
5: C1-O2-C3-Cl4 46°; C7-C8-C9-N10 63°; C8-C9-N10-H32 60°; O13-C14-N15-C16 170°; C14-N15-C16-C17 -146° | 0.201

## CO[C@@]1(Cl)CN[C@@H]2[C@H](CN)CCO[C@@]21N[C@H]1CCC[C@@H]1F

1: C1-O2-C3-Cl4 -69°; C7-C8-C9-N10 50°; C8-C9-N10-H32 57°; O13-C14-N15-C16 165°; C14-N15-C16-C17 138°; N6 on C7 axial; C9 on C8 equatorial; N15 on C14 axial; C3 on C14 equatorial | 0.000
2: C1-O2-C3-Cl4 -66°; C7-C8-C9-N10 174°; C8-C9-N10-H32 75°; O13-C14-N15-C16 143°; C14-N15-C16-C17 82°; N6 on C7 axial; C9 on C8 equatorial; N15 on C14 axial; C3 on C14 equatorial | 0.217
3: C1-O2-C3-Cl4 -65°; C7-C8-C9-N10 174°; C8-C9-N10-H32 -53°; O13-C14-N15-C16 62°; C14-N15-C16-C17 155°; N6 on C7 axial; C9 on C8 equatorial; N15 on C14 axial; C3 on C14 axial | 0.276
4: C1-O2-C3-Cl4 -66°; C7-C8-C9-N10 -51°; C8-C9-N10-H32 -169°; O13-C14-N15-C16 -61°; C14-N15-C16-C17 66°; N6 on C7 axial; C9 on C8 equatorial; N15 on C14 axial; C3 on C14 equatorial | 0.279
5: C1-O2-C3-Cl4 -65°; C7-C8-C9-N10 -83°; C8-C9-N10-H32 60°; O13-C14-N15-C16 62°; C14-N15-C16-C17 155°; N6 on C7 axial; C9 on C8 equatorial; N15 on C14 axial; C3 on C14 axial; hydrogen bond N10-H···N6 2.26 Å | 0.296

## CO[C@@]1(Cl)CN[C@@H]2[C@H](CN)CCO[C@]21N[C@@H]1CCC[C@@H]1F

1: C1-O2-C3-Cl4 -65°; C7-C8-C9-N10 -56°; C8-C9-N10-H32 -159°; O13-C14-N15-C16 32°; C14-N15-C16-C17 -95°; hydrogen bond N15-H···N10 1.98 Å | 0.000
2: C1-O2-C3-Cl4 49°; C7-C8-C9-N10 176°; C8-C9-N10-H32 62°; O13-C14-N15-C16 39°; C14-N15-C16-C17 -103° | 0.104
3: C1-O2-C3-Cl4 -65°; C7-C8-C9-N10 174°; C8-C9-N10-H32 174°; O13-C14-N15-C16 33°; C14-N15-C16-C17 -90° | 0.117
4: C1-O2-C3-Cl4 -61°; C7-C8-C9-N10 178°; C8-C9-N10-H32 -66°; O13-C14-N15-C16 -23°; C14-N15-C16-C17 -162° | 0.118
5: C1-O2-C3-Cl4 -63°; C7-C8-C9-N10 173°; C8-C9-N10-H32 -58°; O13-C14-N15-C16 33°; C14-N15-C16-C17 -89° | 0.135

## CO[C@@]1(Cl)CSC[C@@H](C(=O)[C@@H](n2ccc(NN)c2)S(C)(=O)=O)SC1

1: C1-O2-C3-Cl4 66°; C7-C8-C9-O10 18°; C8-C9-C11-N12 86°; C9-C11-N12-C13 38°; C14-C15-N16-N17 162° | 0.000
2: C1-O2-C3-Cl4 -67°; C7-C8-C9-O10 21°; C8-C9-C11-N12 35°; C9-C11-N12-C13 60°; C14-C15-N16-N17 -161° | 0.142
3: C1-O2-C3-Cl4 -69°; C7-C8-C9-O10 -118°; C8-C9-C11-N12 119°; C9-C11-N12-C13 28°; C14-C15-N16-N17 42° | 0.148
4: C1-O2-C3-Cl4 63°; C7-C8-C9-O10 23°; C8-C9-C11-N12 81°; C9-C11-N12-C13 -147°; C14-C15-N16-N17 162° | 0.183
5: C1-O2-C3-Cl4 68°; C7-C8-C9-O10 -114°; C8-C9-C11-N12 115°; C9-C11-N12-C13 -152°; C14-C15-N16-N17 -167° | 0.197